Conformers, calculated (gas phase, atoms numbered as in the SMILES, hydrogens last, machine-learned potential, ±0.004 eV)

**CN(/C=C\C(=O)O)CC(N)=O**

conformer  shape                                                                                                                      energy above the lowest (eV)
1          C1-N2-C3-C4 23°; C3-C4-C5-O6 14°; C4-C5-O7-H17 -174°; C1-N2-C8-C9 -81°; N2-C8-C9-N10 -6°; hydrogen bond N10-H···O6 2.10 Å  0.000
2          C1-N2-C3-C4 -177°; C3-C4-C5-O6 5°; C4-C5-O7-H17 -178°; C1-N2-C8-C9 73°; N2-C8-C9-N10 99°; hydrogen bond N10-H···O6 1.90 Å  0.008
3          C1-N2-C3-C4 15°; C3-C4-C5-O6 14°; C4-C5-O7-H17 -175°; C1-N2-C8-C9 76°; N2-C8-C9-N10 14°                                    0.176

**CN(/C=C\C(=O)O)CC1CCC1**

conformer  shape                                                                                       energy above the lowest (eV)
1          C1-N2-C3-C4 -15°; C3-C4-C5-O6 -12°; C4-C5-O7-H18 175°; C1-N2-C8-C9 74°; N2-C8-C9-C10 70°    0.000
2          C1-N2-C3-C4 -171°; C3-C4-C5-O6 5°; C4-C5-O7-H18 -177°; C1-N2-C8-C9 77°; N2-C8-C9-C10 -180°  0.010
3          C1-N2-C3-C4 174°; C3-C4-C5-O6 10°; C4-C5-O7-H18 -177°; C1-N2-C8-C9 -93°; N2-C8-C9-C10 72°   0.019
4          C1-N2-C3-C4 18°; C3-C4-C5-O6 14°; C4-C5-O7-H18 -175°; C1-N2-C8-C9 74°; N2-C8-C9-C10 177°    0.025

**CN(/C=C/C(=O)O)CCF**

conformer  shape                                                                                        energy above the lowest (eV)
1          C1-N2-C3-C4 3°; C3-C4-C5-O6 -1°; C4-C5-O7-H16 180°; C1-N2-C8-C9 77°; N2-C8-C9-F10 -65°       0.000
2          C1-N2-C3-C4 5°; C3-C4-C5-O6 -2°; C4-C5-O7-H16 180°; C1-N2-C8-C9 68°; N2-C8-C9-F10 63°        0.034
3          C1-N2-C3-C4 3°; C3-C4-C5-O6 180°; C4-C5-O7-H16 180°; C1-N2-C8-C9 76°; N2-C8-C9-F10 -65°      0.035
4          C1-N2-C3-C4 4°; C3-C4-C5-O6 0°; C4-C5-O7-H16 -180°; C1-N2-C8-C9 77°; N2-C8-C9-F10 -177°      0.048
5          C1-N2-C3-C4 -6°; C3-C4-C5-O6 -179°; C4-C5-O7-H16 -179°; C1-N2-C8-C9 -69°; N2-C8-C9-F10 -63°  0.058